## Bonds broken and formed (computed, gas phase, 298.15 K, bond dissociation enthalpies in kcal/mol, from a machine-learned potential, ±0.6 kcal/mol)

CON1CCC(Cc2ccccc2)CC1=O + methane, C -> ethylbenzene, CCc1ccccc1 + CON1CCCCC1=O: ΔH 5.7 kcal/mol
  broken: C-C in CON1CCC(Cc2ccccc2)CC1=O 77.8, C-H in methane, C 104.7
  formed: C-C in ethylbenzene, CCc1ccccc1 77.5, C-H in CON1CCCCC1=O 99.3